**Isomers of C10H11ClO2 (computed, isolated molecules, 298.15 K, from a machine-learned potential, ±0.6 kcal/mol)**

isomer: ΔH relative to the lowest isomer listed (kcal/mol)
Cc1ccc(CC(=O)OCCl)cc1: 0.0
O=C(CCl)OCCc1ccccc1: 3.5